# Geometry of CN(C)CC(=N)OCB(O)O, C5H13BN2O3 (calculated, isolated molecules, Å, at the energy minimum)

Rotational constants (GHz): 2.966, 0.407, 0.383

24
CN(C)CC(=N)OCB(O)O
H -0.206 -1.382 3.461
H 2.916 0.509 -4.883
C 0.334 0.520 0.101
H 0.691 -1.119 1.383
H -1.842 -0.816 3.809
O 2.616 1.052 -4.151
H 2.234 1.583 -1.370
H -2.293 0.877 0.656
H -1.597 -2.138 2.654
O 0.848 0.069 -1.060
C -1.184 -1.189 3.026
H -3.018 0.520 2.227
H -0.091 1.831 1.331
H 0.703 1.821 -2.164
N 0.334 1.746 0.409
H 1.401 -1.404 -2.590
N -1.069 -0.188 1.979
H -0.645 -1.370 0.261
C 1.446 1.062 -1.915
B 1.994 0.318 -3.194
C -0.176 -0.634 0.931
O 1.856 -1.026 -3.347
H -2.869 -0.766 1.009
C -2.383 0.124 1.436